# Calculated bonds broken and formed (isolated molecules, 298.15 K, bond dissociation enthalpies in kJ/mol, from a machine-learned potential, ±1.9 kJ/mol)

CC(=O)OC(O)Cl + water (O) -> hydrogen peroxide (OO) + CC(=O)OCCl; broken O-C in CC(=O)OC(O)Cl 424.5, O-H in water (O) 496.4; formed O-O in hydrogen peroxide (OO) 209.5, C-H in CC(=O)OCCl 405.7; ΔH 920.9 - 615.2 = 305.7 kJ/mol